# Geometry (computed, gas phase, Å, at the energy minimum)

22
C7H10F2O3
H 0.0427 -2.1701 2.8073
H 1.0139 1.8287 1.0475
H 1.6947 -0.3483 -0.4866
F -0.2690 -1.9735 -2.2021
C -0.0268 0.2928 -1.6608
H -1.4360 -0.5922 -3.0489
H -0.6573 -0.6181 3.3187
H 1.8548 2.0363 -0.5070
C 0.0013 -0.5352 0.7813
C -0.7631 1.6168 -1.5179
H 0.6887 0.4268 -2.4770
O -0.1838 2.3381 -0.5399
H -0.2228 -1.5719 0.5177
C 0.9653 1.6389 -0.0189
C -0.9608 -0.8071 -2.0946
H 0.9835 -1.0674 3.8362
O 0.8528 -0.4904 1.9047
C 0.7434 0.1606 -0.3466
F -1.9417 -1.0094 -1.1785
H -0.9480 -0.0311 1.0005
C 0.2671 -1.1217 3.0223
O -1.6990 1.9973 -2.1575
SMILES: COC[C@@H]1COC(=O)[C@@H]1C(F)F

29
C10H16O3
C -0.5704 -1.3079 0.3264
H -1.1417 -0.4999 -1.5844
H 2.0383 1.9454 0.9415
C 1.3223 0.8468 -1.3644
C -1.1508 -1.8475 1.6298
C 1.5833 0.0622 -0.0556
C 2.5594 1.1849 0.3594
H 1.1994 0.2834 -2.2878
C -3.2772 0.7941 -0.9533
H -2.8138 1.1613 -1.8740
C 2.6572 1.5861 -1.1287
H -0.0040 -2.1040 -0.1663
O 1.8026 -0.5788 2.8252
O -0.0874 -1.7511 2.5905
H 2.1429 -0.8513 -0.2733
H 2.6992 2.6452 -1.3708
H -0.1430 0.6622 1.0587
O -2.3067 0.2760 -0.0720
H -3.7701 1.6176 -0.4462
H 3.4629 0.8967 0.8874
H 3.4824 1.0754 -1.6227
H 0.4730 1.5209 -1.2393
H -1.4508 -2.8905 1.5760
H -1.9887 -1.2385 1.9678
C 0.4104 -0.2577 0.8402
H -2.3217 -1.6177 -0.8845
C -1.6165 -0.8098 -0.6463
H -4.0192 0.0334 -1.2131
C 0.8288 -0.8370 2.1799
SMILES: COC[C@@H]1COC(=O)[C@H]1C1CCC1

25
C8H12O5
H 2.3204 2.4071 1.3045
H -1.4977 -1.0294 1.9786
H 0.4042 -3.9342 1.6517
C -0.3594 -2.4235 0.8663
H -2.1695 -0.8626 -0.4071
H -0.3241 1.9958 -2.1570
C -1.3197 -0.2906 -0.0232
H 1.4925 -0.6475 -0.3703
O -2.3926 1.3866 1.3840
C -0.7540 -1.0114 1.1808
H 0.1084 -0.4848 1.5891
H 1.6424 0.5386 -1.6722
H -1.7712 1.0397 -2.5491
H 2.8579 0.7317 1.0436
H 3.0060 1.9267 -0.2645
H -0.3957 -0.7909 -1.9258
C -1.0458 1.2796 -1.7723
C 2.3884 1.6036 0.5782
O 0.1946 -3.0342 1.9315
O -1.7442 1.9153 -0.6909
O -0.5022 -2.9758 -0.1952
C 1.0491 0.2647 -0.7906
C -0.3880 0.0185 -1.1987
C -1.8756 1.0704 0.3521
O 1.0757 1.3066 0.1565
SMILES: COC[C@@H]1COC(=O)[C@@H]1CC(=O)O